Vibrations, calculated (gas phase, harmonic)

**CP(C)[C@@H]1N[C@H]1C(F)(F)F, C5H9F3NP**

Harmonic vibrations (cm^-1): 38, 70, 82, 125, 187, 192, 214, 237, 243, 282, 368, 399, 440, 545, 579, 672, 692, 732, 747, 822, 835, 885, 908, 928, 950, 970, 1023, 1098, 1150, 1171, 1198, 1230, 1275, 1305, 1320, 1327, 1336, 1466, 1469, 1478, 1480, 1500, 3030, 3032, 3120, 3120, 3131, 3132, 3133, 3166, 3488
Zero-point energy: 89.1 kcal/mol
Entropy at 298.15 K (vibrations below 60 cm^-1 counted as 60): 441.4 J/(mol K)
Rotational constants (GHz): 2.302, 0.592, 0.541

**CP(C)[C@@H]1N[C@H]1c1ccco1, C8H12NOP**

Harmonic vibrations (cm^-1): 46, 65, 84, 120, 183, 202, 218, 229, 258, 276, 369, 419, 457, 606, 653, 692, 715, 726, 739, 747, 816, 833, 848, 867, 878, 894, 900, 922, 950, 972, 1025, 1041, 1096, 1104, 1146, 1181, 1194, 1231, 1276, 1294, 1308, 1319, 1336, 1413, 1426, 1466, 1474, 1478, 1489, 1557, 1650, 3029, 3032, 3122, 3123, 3125, 3128, 3134, 3171, 3260, 3271, 3296, 3494
Zero-point energy: 117.8 kcal/mol
Entropy at 298.15 K (vibrations below 60 cm^-1 counted as 60): 445.1 J/(mol K)
Rotational constants (GHz): 2.776, 0.459, 0.430

**CS(=O)(=O)[C@@H]1N[C@H]1C(N)=O, C4H8N2O3S**

Harmonic vibrations (cm^-1): 54, 78, 93, 160, 190, 223, 257, 308, 363, 372, 382, 491, 510, 539, 563, 624, 709, 780, 796, 880, 903, 946, 976, 983, 1042, 1086, 1115, 1148, 1179, 1206, 1271, 1306, 1358, 1366, 1390, 1457, 1459, 1461, 1609, 1776, 3062, 3167, 3179, 3182, 3187, 3478, 3589, 3733
Zero-point energy: 85.8 kcal/mol
Entropy at 298.15 K (vibrations below 60 cm^-1 counted as 60): 422.2 J/(mol K)
Rotational constants (GHz): 2.467, 0.692, 0.633

**CS(=O)(=O)[C@@H]1N[C@@H]1[C@@H]1CO1, C5H9NO3S**

Harmonic vibrations (cm^-1): 40, 59, 128, 166, 205, 222, 263, 293, 326, 389, 448, 485, 517, 595, 702, 780, 828, 856, 867, 896, 967, 975, 981, 1041, 1077, 1111, 1132, 1159, 1176, 1180, 1198, 1253, 1290, 1296, 1349, 1354, 1358, 1383, 1461, 1463, 1493, 1539, 3062, 3116, 3156, 3164, 3168, 3176, 3187, 3214, 3462
Zero-point energy: 92.9 kcal/mol
Entropy at 298.15 K (vibrations below 60 cm^-1 counted as 60): 416.8 J/(mol K)
Rotational constants (GHz): 2.424, 0.770, 0.694

**CS(=O)(=O)[C@@H]1N[C@@H]1[C@H]1CO1, C5H9NO3S**

Harmonic vibrations (cm^-1): 73, 79, 147, 168, 208, 241, 268, 305, 329, 363, 438, 487, 536, 586, 714, 788, 825, 849, 874, 903, 968, 980, 986, 1037, 1091, 1110, 1138, 1161, 1166, 1186, 1200, 1255, 1283, 1298, 1341, 1356, 1363, 1385, 1462, 1464, 1492, 1538, 3060, 3117, 3152, 3165, 3177, 3179, 3180, 3216, 3453
Zero-point energy: 93.1 kcal/mol
Entropy at 298.15 K (vibrations below 60 cm^-1 counted as 60): 410.5 J/(mol K)
Rotational constants (GHz): 2.225, 0.860, 0.742

**CS(=O)(=O)[C@@H]1N[C@H]1[C@H]1CO1, C5H9NO3S**

Harmonic vibrations (cm^-1): 63, 80, 100, 167, 196, 206, 267, 274, 330, 422, 461, 517, 536, 623, 749, 779, 796, 877, 890, 901, 969, 975, 997, 1044, 1076, 1094, 1110, 1149, 1170, 1177, 1180, 1223, 1274, 1292, 1310, 1355, 1378, 1427, 1461, 1463, 1482, 1523, 3062, 3124, 3145, 3167, 3169, 3175, 3188, 3226, 3481
Zero-point energy: 93.1 kcal/mol
Entropy at 298.15 K (vibrations below 60 cm^-1 counted as 60): 416.0 J/(mol K)
Rotational constants (GHz): 2.905, 0.644, 0.633